Calculated binding of pairs of molecules (gas phase, best geometry found, against the relaxed molecules far apart, from a machine-learned potential, ±0.4 kJ/mol):

| pair | interaction energy (kJ/mol) |
| --- | --- |
| O=CCC(=O)F with fluoromethane, CF | -19 |
| N/N=C/CO with formaldehyde, C=O | -20 |
| CNC(=O)CO with OC=O | -45 |